Conformers, calculated (gas phase, atoms numbered as in the SMILES, hydrogens last, from a machine-learned potential, ±0.1 kcal/mol):

C=C[C@@H](N)O/C=C\C(F)F:

conformer: shape, relative energy (kcal/mol)
1: C1-C2-C3-N4 -116°; C2-C3-N4-H15 58°; C2-C3-O5-C6 78°; C3-O5-C6-C7 -173°; C6-C7-C8-F9 -125°, 0.00
2: C1-C2-C3-N4 19°; C2-C3-N4-H15 61°; C2-C3-O5-C6 164°; C3-O5-C6-C7 161°; C6-C7-C8-F9 116°, 0.28
3: C1-C2-C3-N4 -129°; C2-C3-N4-H15 -178°; C2-C3-O5-C6 164°; C3-O5-C6-C7 161°; C6-C7-C8-F9 116°, 0.53
4: C1-C2-C3-N4 124°; C2-C3-N4-H15 56°; C2-C3-O5-C6 71°; C3-O5-C6-C7 -179°; C6-C7-C8-F9 122°, 0.86
5: C1-C2-C3-N4 18°; C2-C3-N4-H15 59°; C2-C3-O5-C6 77°; C3-O5-C6-C7 -163°; C6-C7-C8-F9 127°, 0.86

C=C[C@@H](N)O/C=C\C1CCC1:

1: C1-C2-C3-N4 17°; C2-C3-N4-H16 62°; C2-C3-O5-C6 167°; C3-O5-C6-C7 154°; C6-C7-C8-C9 125°, 0.00
2: C1-C2-C3-N4 124°; C2-C3-N4-H16 176°; C2-C3-O5-C6 72°; C3-O5-C6-C7 -179°; C6-C7-C8-C9 128°, 0.94
3: C1-C2-C3-N4 18°; C2-C3-N4-H16 -177°; C2-C3-O5-C6 166°; C3-O5-C6-C7 151°; C6-C7-C8-C9 -178°, 1.13
4: C1-C2-C3-N4 17°; C2-C3-N4-H16 61°; C2-C3-O5-C6 164°; C3-O5-C6-C7 156°; C6-C7-C8-C9 54°, 1.17
5: C1-C2-C3-N4 14°; C2-C3-N4-H16 -179°; C2-C3-O5-C6 -61°; C3-O5-C6-C7 -157°; C6-C7-C8-C9 64°, 1.83

C=C[C@@H](N)O/C=C\CC:

1: C1-C2-C3-N4 17°; C2-C3-N4-H14 -178°; C2-C3-O5-C6 166°; C3-O5-C6-C7 152°; C6-C7-C8-C9 109°, 0.00
2: C1-C2-C3-N4 -129°; C2-C3-N4-H14 -179°; C2-C3-O5-C6 165°; C3-O5-C6-C7 151°; C6-C7-C8-C9 -123°, 0.09
3: C1-C2-C3-N4 -129°; C2-C3-N4-H14 61°; C2-C3-O5-C6 165°; C3-O5-C6-C7 152°; C6-C7-C8-C9 109°, 0.10
4: C1-C2-C3-N4 124°; C2-C3-N4-H14 176°; C2-C3-O5-C6 72°; C3-O5-C6-C7 177°; C6-C7-C8-C9 -120°, 0.97
5: C1-C2-C3-N4 118°; C2-C3-N4-H14 178°; C2-C3-O5-C6 167°; C3-O5-C6-C7 151°; C6-C7-C8-C9 111°, 1.43

C=C[C@@H](N)O/C=C/CC(C)=O:

1: C1-C2-C3-N4 -127°; C2-C3-N4-H16 58°; C2-C3-O5-C6 168°; C3-O5-C6-C7 -6°; C6-C7-C8-C9 -119°, 0.00
2: C1-C2-C3-N4 19°; C2-C3-N4-H16 59°; C2-C3-O5-C6 163°; C3-O5-C6-C7 -2°; C6-C7-C8-C9 125°, 0.78
3: C1-C2-C3-N4 119°; C2-C3-N4-H16 55°; C2-C3-O5-C6 168°; C3-O5-C6-C7 -6°; C6-C7-C8-C9 -119°, 1.10
4: C1-C2-C3-N4 23°; C2-C3-N4-H16 60°; C2-C3-O5-C6 79°; C3-O5-C6-C7 -3°; C6-C7-C8-C9 -114°, 1.12
5: C1-C2-C3-N4 18°; C2-C3-N4-H16 61°; C2-C3-O5-C6 166°; C3-O5-C6-C7 137°; C6-C7-C8-C9 117°, 1.64

C=C[C@@H](N)O/C=C\CC(C)=O:

1: C1-C2-C3-N4 17°; C2-C3-N4-H16 61°; C2-C3-O5-C6 164°; C3-O5-C6-C7 166°; C6-C7-C8-C9 -102°, 0.00
2: C1-C2-C3-N4 -127°; C2-C3-N4-H16 -179°; C2-C3-O5-C6 166°; C3-O5-C6-C7 154°; C6-C7-C8-C9 -135°, 0.28
3: C1-C2-C3-N4 17°; C2-C3-N4-H16 60°; C2-C3-O5-C6 76°; C3-O5-C6-C7 -164°; C6-C7-C8-C9 103°, 0.44
4: C1-C2-C3-N4 121°; C2-C3-N4-H16 179°; C2-C3-O5-C6 166°; C3-O5-C6-C7 161°; C6-C7-C8-C9 99°, 0.97
5: C1-C2-C3-N4 126°; C2-C3-N4-H16 -176°; C2-C3-O5-C6 177°; C3-O5-C6-C7 137°; C6-C7-C8-C9 -28°, 1.02

C=C[C@@H](N)O/C=C/Oc1ccccc1:

1: C1-C2-C3-N4 18°; C2-C3-N4-H19 62°; C2-C3-O5-C6 167°; C3-O5-C6-C7 139°; C6-C7-O8-C9 -132°, 0.00
2: C1-C2-C3-N4 -126°; C2-C3-N4-H19 178°; C2-C3-O5-C6 164°; C3-O5-C6-C7 0°; C6-C7-O8-C9 129°, 0.30
3: C1-C2-C3-N4 -127°; C2-C3-N4-H19 179°; C2-C3-O5-C6 165°; C3-O5-C6-C7 -3°; C6-C7-O8-C9 -131°, 0.31
4: C1-C2-C3-N4 113°; C2-C3-N4-H19 57°; C2-C3-O5-C6 75°; C3-O5-C6-C7 2°; C6-C7-O8-C9 133°, 0.34